Calculated positions (Å), relaxed molecules. Atoms in no particular order

atom  x (Å)  y (Å)  z (Å)
H1    -3.07  2.01   0.12
H2    1.58   -4.42  0.39
O3    1.55   -2.51  1.19
S4    1.20   0.35   0.38
C5    0.51   0.12   -2.66
H6    -0.30  3.78   1.11
C7    1.74   -3.91  1.34
H8    -2.29  1.12   -1.30
C9    0.12   1.24   -2.06
H10   0.33   -0.02  -3.71
C11   0.29   -2.16  0.85
H12   -0.39  2.00   -2.64
C13   -0.80  2.84   1.33
C14   0.30   1.60   -0.61
H15   2.76   -4.06  1.66
H16   1.00   2.44   -0.56
C17   -2.17  1.70   -0.39
C18   -0.97  2.03   0.08
H19   -1.03  -0.65  0.25
H20   -0.17  2.30   2.05
H21   1.01   -0.67  -2.12
C22   -0.01  -0.92  0.47
H23   -0.47  -2.92  0.94
H24   1.06   -4.32  2.09
H25   -1.76  3.05   1.79

Bonds of each atom but hydrogen, with their lengths:
O3: C7 1.42, C11 1.35
S4: C14 1.83, C22 1.76
C5: C9 1.33, H10 1.07, H21 1.08
C7: H2 1.09, O3 1.42, H15 1.08, H24 1.09
C9: C5 1.33, H12 1.08, C14 1.50
C11: O3 1.35, C22 1.33, H23 1.08
C13: H6 1.09, C18 1.50, H20 1.10, H25 1.09
C14: S4 1.83, C9 1.50, H16 1.09, C18 1.51
C17: H1 1.08, H8 1.09, C18 1.33
C18: C13 1.50, C14 1.51, C17 1.33
C22: S4 1.76, C11 1.33, H19 1.08

Double bonds: C5=C9, C11=C22, C17=C18

C14 [C@H]: H16, S4, C18 anticlockwise seen from C9
C22=C11 Z: S4 and O3 on the same side

SMILES: C=C[C@H](S/C=C\OC)C(=C)C

Atoms in the order of the SMILES: C5, C9, C14, S4, C22, C11, O3, C7, C18, C17, C13


atom  x (Å)  y (Å)  z (Å)
C1    -0.31  0.37   1.36
H2    -1.28  -2.18  -0.52
H3    2.10   -0.08  -0.67
C4    -1.30  1.29   1.36
H5    -2.35  -1.12  0.42
C6    -1.42  -1.17  -0.13
C7    0.96   -1.46  0.47
H8    1.60   -1.30  1.33
H9    -2.21  1.15   0.80
N10   -0.32  -0.85  0.75
C11   -1.09  2.52   2.14
H12   -3.04  3.11   1.78
H13   2.77   -0.04  -2.78
N14   1.62   -0.97  -0.71
H15   -2.09  4.19   2.72
H16   -1.48  -0.48  -0.98
H17   2.79   -1.62  -3.59
O18   0.82   -2.59  -2.07
C19   1.47   -1.57  -1.93
H20   1.40   -0.56  -3.79
O21   -0.07  2.77   2.76
H22   0.81   -2.53  0.33
N23   -2.13  3.41   2.09
H24   0.58   0.60   1.93
C25   2.16   -0.89  -3.08

Bonds of each atom but hydrogen, with their lengths:
C1: C4 1.35, N10 1.36, H24 1.08
C4: C1 1.35, H9 1.08, C11 1.47
C6: H2 1.09, H5 1.08, N10 1.44, H16 1.10
C7: H8 1.08, N10 1.45, N14 1.44, H22 1.09
N10: C1 1.36, C6 1.44, C7 1.45
C11: C4 1.47, O21 1.22, N23 1.37
N14: H3 1.01, C7 1.44, C19 1.37
O18: C19 1.22
C19: N14 1.37, O18 1.22, C25 1.50
O21: C11 1.22
N23: C11 1.37, H12 1.01, H15 1.00
C25: H13 1.09, H17 1.09, C19 1.50, H20 1.09

Double bonds: C1=C4, C11=O21, O18=C19

C1=C4 E: N10 and C11 on opposite sides

SMILES: CC(=O)NCN(C)/C=C/C(N)=O

Atoms in the order of the SMILES: C25, C19, O18, N14, C7, N10, C6, C1, C4, C11, N23, O21